Computed positions (Å), relaxed molecules. Atoms in the order of the SMILES, hydrogens last

**OCCC[C@H]([SiH3])Br**

atom x y z
O1 1.388 1.900 0.740
C2 1.370 1.476 -0.620
C3 1.484 -0.031 -0.641
C4 0.425 -0.732 0.204
C5 -1.013 -0.348 -0.103
Si6 -2.280 -1.280 0.926
Br7 -1.460 -0.726 -1.984
H8 1.364 2.857 0.761
H9 0.443 1.794 -1.108
H10 2.205 1.915 -1.172
H11 1.414 -0.365 -1.678
H12 2.469 -0.317 -0.271
H13 0.593 -0.487 1.256
H14 0.541 -1.814 0.100
H15 -1.156 0.727 -0.007
H16 -2.029 -0.999 2.355
H17 -2.118 -2.724 0.673
H18 -3.642 -0.848 0.568

Bonds of each atom but hydrogen, with their lengths:
O1: C2 1.425, H8 0.958
C2: O1 1.425, C3 1.511, H9 1.095, H10 1.093
C3: C2 1.511, C4 1.525, H11 1.092, H12 1.090
C4: C3 1.525, C5 1.520, H13 1.093, H14 1.093
C5: C4 1.520, Si6 1.880, Br7 1.970, H15 1.089
Si6: C5 1.880, H16 1.478, H17 1.475, H18 1.473
Br7: C5 1.970

Angles: O1–C2–C3 108°, C2–C3–C4 113°, C3–C4–C5 115°, C4–C5–Si6 114°, C4–C5–Br7 111°, Si6–C5–Br7 106°

**CC(=O)CCl**

atom x y z
C1 -0.283 -1.006 0.795
C2 -0.522 -0.126 -0.396
O3 -1.441 -0.290 -1.165
C4 0.464 0.991 -0.699
Cl5 1.234 1.691 0.744
H6 -0.470 -0.444 1.709
H7 -0.949 -1.861 0.742
H8 0.757 -1.328 0.830
H9 1.259 0.589 -1.325
H10 -0.050 1.782 -1.233

Bonds of each atom but hydrogen, with their lengths:
C1: C2 1.500, H6 1.089, H7 1.085, H8 1.089
C2: C1 1.500, O3 1.209, C4 1.520
O3: C2 1.209
C4: C2 1.520, Cl5 1.779, H9 1.089, H10 1.084
Cl5: C4 1.779

Angles: C1–C2–O3 123°, C1–C2–C4 119°, O3–C2–C4 118°, C2–C4–Cl5 114°

**C=C/C=C(\B(O)O)C(=O)Cl**

atom x y z
C1 2.840 -0.434 -0.916
C2 1.701 0.110 -0.463
C3 0.535 -0.720 -0.249
C4 -0.700 -0.340 0.176
B5 -1.089 1.132 0.597
O6 -0.070 1.994 0.879
O7 -2.351 1.605 0.734
C8 -1.628 -1.495 0.235
O9 -1.367 -2.630 0.454
Cl10 -3.365 -1.104 -0.148
H11 2.908 -1.493 -1.128
H12 3.724 0.165 -1.076
H13 1.638 1.164 -0.245
H14 0.675 -1.771 -0.485
H15 -0.419 2.850 1.139
H16 -3.030 0.967 0.495

Bonds of each atom but hydrogen, with their lengths:
C1: C2 1.341, H11 1.082, H12 1.080
C2: C1 1.341, C3 1.447, H13 1.078
C3: C2 1.447, C4 1.360, H14 1.086
C4: C3 1.360, B5 1.580, C8 1.483
B5: C4 1.580, O6 1.364, O7 1.355
O6: B5 1.364, H15 0.960
O7: B5 1.355, H16 0.962
C8: C4 1.483, O9 1.185, Cl10 1.821
O9: C8 1.185
Cl10: C8 1.821

Angles: C1–C2–C3 120°, C2–C3–C4 128°, C3–C4–B5 125°, C3–C4–C8 111°, B5–C4–C8 124°, C4–B5–O6 117°, C4–B5–O7 126°, O6–B5–O7 117°, C4–C8–O9 128°, C4–C8–Cl10 115°, O9–C8–Cl10 117°

**CC(C)C/C=C\N=[N+]=[N-]**

atom x y z
C1 0.948 0.432 1.334
C2 0.887 1.029 -0.065
C3 2.275 1.077 -0.689
C4 -0.064 0.230 -0.966
C5 -1.484 0.273 -0.506
C6 -2.173 -0.762 -0.020
N7 -1.580 -2.044 0.091
N8 -2.310 -2.926 0.553
N9 -2.874 -3.820 0.965
H10 1.327 -0.591 1.291
H11 -0.035 0.404 1.802
H12 1.615 1.010 1.974
H13 0.503 2.052 0.009
H14 2.249 1.521 -1.685
H15 2.683 0.069 -0.780
H16 2.962 1.660 -0.075
H17 0.280 -0.805 -1.013
H18 -0.007 0.635 -1.979
H19 -2.003 1.223 -0.550
H20 -3.200 -0.667 0.307

Bonds of each atom but hydrogen, with their lengths:
C1: C2 1.522, H10 1.092, H11 1.089, H12 1.090
C2: C1 1.522, C3 1.523, C4 1.534, H13 1.095
C3: C2 1.523, H14 1.091, H15 1.091, H16 1.090
C4: C2 1.534, C5 1.493, H17 1.092, H18 1.092
C5: C4 1.493, C6 1.335, H19 1.083
C6: C5 1.335, N7 1.417, H20 1.082
N7: C6 1.417, N8 1.235
N8: N7 1.235, N9 1.134
N9: N8 1.134

Angles: C1–C2–C3 111°, C1–C2–C4 111°, C3–C2–C4 110°, C2–C4–C5 113°, C4–C5–C6 125°, C5–C6–N7 121°, C6–N7–N8 115°, N7–N8–N9 173°

**[N-]=[N+]=N/C=C\[N+](=O)[O-]**

atom x y z
N1 -1.258 -1.127 3.141
N2 -0.996 -0.769 2.104
N3 -0.895 -0.382 0.923
C4 0.408 -0.123 0.515
C5 0.774 0.300 -0.701
N6 -0.124 0.560 -1.796
O7 -1.320 0.363 -1.645
O8 0.404 0.970 -2.826
H9 1.203 -0.275 1.236
H10 1.803 0.484 -0.950

Bonds of each atom but hydrogen, with their lengths:
N1: N2 1.128
N2: N1 1.128, N3 1.247
N3: N2 1.247, C4 1.390
C4: N3 1.390, C5 1.338, H9 1.084
C5: C4 1.338, N6 1.440, H10 1.075
N6: C5 1.440, O7 1.221, O8 1.228
O7: N6 1.221
O8: N6 1.228

Angles: N1–N2–N3 171°, N2–N3–C4 114°, N3–C4–C5 126°, C4–C5–N6 125°, C5–N6–O7 119°, C5–N6–O8 115°, O7–N6–O8 125°

**C=C[C@H](O)S**

atom x y z
C1 -0.414 1.346 0.947
C2 -0.713 0.559 -0.084
C3 -0.133 -0.803 -0.285
O4 0.644 -1.158 0.827
S5 0.805 -0.888 -1.851
H6 0.273 1.023 1.714
H7 -0.859 2.326 1.034
H8 -1.402 0.880 -0.852
H9 -0.940 -1.525 -0.449
H10 1.159 -1.931 0.586
H11 1.581 0.170 -1.585

Bonds of each atom but hydrogen, with their lengths:
C1: C2 1.331, H6 1.079, H7 1.080
C2: C1 1.331, C3 1.494, H8 1.081
C3: C2 1.494, O4 1.402, S5 1.827, H9 1.095
O4: C3 1.402, H10 0.960
S5: C3 1.827, H11 1.339

Angles: C1–C2–C3 124°, C2–C3–O4 110°, C2–C3–S5 111°, O4–C3–S5 113°